# Electron affinities of radicals (computed, isolated molecules, 298.15 K, ±0.6 kcal/mol)

| radical | anion | electron affinity (kcal/mol) |
| --- | --- | --- |
| CP(C)[CH]C(=O)C=C(O)C1CCC1 | CP(C)[CH-]C(=O)C=C(O)C1CCC1 | 54.8 |
| CP(C)CC(=O)C=C([O])C1CCC1 | CP(C)CC(=O)C=C([O-])C1CCC1 | 68.0 |